Bond lengths and angles (computed, gas phase, atoms numbered as in the SMILES, hydrogens last)

CC(=O)C(=O)/C=C/[C@@H](O)c1ccc(F)cc1:

bond: length (Å)
- C1-C2: 1.498
- C2=O3: 1.210
- C2-C4: 1.538
- C4=O5: 1.216
- C4-C6: 1.475
- C6=C7: 1.336
- C7-C8: 1.495
- C8-O9: 1.416
- C8-C10: 1.515
- C10:C11: 1.391
- C11:C12: 1.392
- C12:C13: 1.381
- C13-F14: 1.342
- C13:C15: 1.386
- C15:C16: 1.387
- C16:C10: 1.396

angle: value (degrees)
- C1-C2-O3: 124.1
- C1-C2-C4: 116.2
- O3-C2-C4: 119.7
- C2-C4-O5: 118.8
- C2-C4-C6: 116.6
- O5-C4-C6: 124.6
- C4-C6-C7: 119.6
- C6-C7-C8: 124.7
- C7-C8-O9: 108.5
- C7-C8-C10: 110.0
- O9-C8-C10: 112.1
- C8-C10-C11: 120.9
- C8-C10-C16: 119.7
- C11-C10-C16: 119.4

CC(=O)C(=O)/C=C\[C@@H](O)c1ccc(F)cc1:

bond: length (Å)
- C1-C2: 1.497
- C2=O3: 1.210
- C2-C4: 1.538
- C4=O5: 1.221
- C4-C6: 1.466
- C6=C7: 1.343
- C7-C8: 1.517
- C8-O9: 1.414
- C8-C10: 1.507
- C10:C11: 1.391
- C11:C12: 1.392
- C12:C13: 1.381
- C13-F14: 1.344
- C13:C15: 1.384
- C15:C16: 1.389
- C16:C10: 1.394

angle: value (degrees)
- C1-C2-O3: 124.3
- C1-C2-C4: 116.2
- O3-C2-C4: 119.4
- C2-C4-O5: 118.4
- C2-C4-C6: 116.7
- O5-C4-C6: 124.9
- C4-C6-C7: 123.3
- C6-C7-C8: 125.5
- C7-C8-O9: 110.7
- C7-C8-C10: 110.8
- O9-C8-C10: 109.3
- C8-C10-C11: 121.5
- C8-C10-C16: 119.1
- C11-C10-C16: 119.3